Computed enthalpies of isomers (isolated molecules, 298.15 K, ±0.9 kJ/mol)

C5H8O4

{"isomer": "O=C(CO)[C@H](O)[C@H]1CO1", "delta_h_relative_to_the_lowest_isomer_listed_kj_per_mol": 0}
{"isomer": "O=C(CO)[C@H](O)[C@@H]1CO1", "delta_h_relative_to_the_lowest_isomer_listed_kj_per_mol": 2}

C9H10BClO3

{"isomer": "OB(O)C/C(O)=C/c1ccc(Cl)cc1", "delta_h_relative_to_the_lowest_isomer_listed_kj_per_mol": 0}
{"isomer": "OB(O)C/C(O)=C\\c1ccc(Cl)cc1", "delta_h_relative_to_the_lowest_isomer_listed_kj_per_mol": 6}